## Reaction energies (computed, isolated molecules, 298.15 K, from a machine-learned potential, ±0.6 kcal/mol)

| reaction | type | heat of reaction (kcal/mol) | ΔG (kcal/mol) |
| --- | --- | --- | --- |
| C=CC=CC(Cl)CS → C=CC=CC=CS + Cl | reverse of the addition of hydrogen chloride to the C=C bond | 9.4 | -1.3 |
| CC(Br)C=CC=CS → C=CC=CC=CS + Br | reverse of the addition of hydrogen bromide to the C=C bond | 14.6 | 4.1 |
| C=CC=CC + C=CS(C)(=O)=O → C=CC=CC=CS(C)(=O)=O + C | reverse of the exchange of groups with methane | -10.3 | -8.1 |
| C=CC(O)CC=CS(C)(=O)=O → C=CC=CC=CS(C)(=O)=O + O | reverse of the addition of water to the C=C bond | 1.3 | -9.9 |
| CSC=CC1C=CCCC1 → C=CC=CC=CSC + C=C | reverse of the Diels-Alder reaction with ethylene | 33.8 | 19.7 |
| CSC=CC=CC(Br)CBr → C=CC=CC=CSC + BrBr | reverse of the addition of bromine to the C=C bond | 24.7 | 13.6 |
| C=CC=CC=Cc1ccc(Cl)c([N+](=O)[O-])c1 + O → C=CC=CC=Cc1ccc(Cl)cc1 + O[N+](=O)[O-] | reverse of the nitration of the aromatic ring with nitric acid | 23.4 | 21.9 |
| CC(O)C=CC=Cc1ccc(Cl)cc1 → C=CC=CC=Cc1ccc(Cl)cc1 + O | reverse of the addition of water to the C=C bond | 7.3 | -3.8 |